Reaction enthalpies from bond strengths (computed, gas phase, 298.15 K, bond dissociation enthalpies in kJ/mol, ±2 kJ/mol)

C=COCC(=C)OC(C)=O + hydrogen, [H][H] -> ethylene, C=C + C=C(CO)OC(C)=O; broken C-O in C=COCC(=C)OC(C)=O 421.6, H-H in hydrogen, [H][H] 435.4; formed C-H in ethylene, C=C 462.1, O-H in C=C(CO)OC(C)=O 446.2; ΔH 857.0 - 908.3 = -51.3 kJ/mol

C=COCC(=C)S(C)=O + hydrogen chloride, Cl -> C=C(COC=CCl)S(C)=O + hydrogen, [H][H]; broken C-H in C=COCC(=C)S(C)=O 471.8, Cl-H in hydrogen chloride, Cl 431.1; formed C-Cl in C=C(COC=CCl)S(C)=O 394.8, H-H in hydrogen, [H][H] 435.4; ΔH 902.9 - 830.2 = 72.7 kJ/mol